Conformers, computed (isolated molecules, atoms numbered as in the SMILES, hydrogens last, from a machine-learned potential, ±0.1 kcal/mol)

O=C(Oc1nccnc1B(O)O)[C@H]1SCC[C@@H]1CCO:

conformer	shape	energy above the lowest (kcal/mol)
1	O1-C2-O3-C4 -3°; C2-O3-C4-N5 -87°; N8-C9-B10-O11 4°; C9-B10-O11-H23 -1°; C9-B10-O12-H24 3°; hydrogen bond O11-H···N8 2.17 Å	0.00
2	O1-C2-O3-C4 -8°; C2-O3-C4-N5 -74°; N8-C9-B10-O11 0°; C9-B10-O11-H23 0°; C9-B10-O12-H24 1°; hydrogen bond O11-H···N8 2.17 Å	0.44
3	O1-C2-O3-C4 -5°; C2-O3-C4-N5 -92°; N8-C9-B10-O11 -180°; C9-B10-O11-H23 -180°; C9-B10-O12-H24 0°; hydrogen bond O12-H···N8 2.19 Å	2.10
4	O1-C2-O3-C4 -12°; C2-O3-C4-N5 -61°; N8-C9-B10-O11 -176°; C9-B10-O11-H23 1°; C9-B10-O12-H24 0°; hydrogen bond O12-H···N8 2.25 Å	2.47
5	O1-C2-O3-C4 -126°; C2-O3-C4-N5 21°; N8-C9-B10-O11 -1°; C9-B10-O11-H23 0°; C9-B10-O12-H24 0°; hydrogen bond O11-H···N8 2.24 Å	3.55

N#CCOC(=O)NCBr:

conformer	shape	energy above the lowest (kcal/mol)
1	C2-C3-O4-C5 83°; C3-O4-C5-O6 4°; O4-C5-N7-C8 -167°; C5-N7-C8-Br9 85°	0.00
2	C2-C3-O4-C5 -176°; C3-O4-C5-O6 1°; O4-C5-N7-C8 -168°; C5-N7-C8-Br9 84°	0.20
3	C2-C3-O4-C5 -82°; C3-O4-C5-O6 -2°; O4-C5-N7-C8 13°; C5-N7-C8-Br9 78°	1.20
4	C2-C3-O4-C5 176°; C3-O4-C5-O6 -1°; O4-C5-N7-C8 -16°; C5-N7-C8-Br9 -77°	1.35
5	C2-C3-O4-C5 -81°; C3-O4-C5-O6 -4°; O4-C5-N7-C8 -16°; C5-N7-C8-Br9 -76°	1.64